Effects of one substituent (computed, isolated molecules, 298.15 K, ±0.5 kcal/mol)

**Deprotonation enthalpy**

substituent,molecule,product,deprotonation enthalpy (kcal/mol)
methoxy,COCC(O)CCN,COCC([O-])CCN,368.4
cyano,N#CCC(O)CCN,N#CCC([O-])CCN,357.9
vinyl,C=CCC(O)CCN,C=CCC([O-])CCN,366.4
hydroxymethyl,NCCC(O)CCO,NCCC([O-])CCO,359.7
aminomethyl,NCCC(O)CCN,NCCC([O-])CCN,370.5
formyl,NCCC(O)CC=O,NCCC([O-])CC=O,365.2
hydroxy,NCCC(O)CO,NCCC([O-])CO,362.4
H,CC(O)CCN,CC([O-])CCN,370.9
cyclopropyl,NCCC(O)CC1CC1,NCCC([O-])CC1CC1,369.7
ethynyl,C#CCC(O)CCN,C#CCC([O-])CCN,363.9
ethyl,CCCC(O)CCN,CCCC([O-])CCN,369.0
carbamoyl,NCCC(O)CC(N)=O,NCCC([O-])CC(N)=O,352.8

substituent,molecule,product,deprotonation enthalpy (kcal/mol)
cyano,CC(C)CC(=O)N(C)CC#N,CC(C)CC(=O)N(C)[CH-]C#N,356.4
formyl,CC(C)CC(=O)N(C)CC=O,CC(C)CC(=O)N(C)[CH-]C=O,347.8
carboxy,CC(C)CC(=O)N(C)CC(=O)O,CC(C)CC(=O)N(C)[CH-]C(=O)O,354.9
carbamoyl,CC(C)CC(=O)N(C)CC(N)=O,CC(C)CC(=O)N(C)[CH-]C(N)=O,362.1
acetyl,CC(=O)CN(C)C(=O)CC(C)C,CC(=O)[CH-]N(C)C(=O)CC(C)C,350.7
methoxycarbonyl,COC(=O)CN(C)C(=O)CC(C)C,COC(=O)[CH-]N(C)C(=O)CC(C)C,356.6
methylsulfonyl,CC(C)CC(=O)N(C)CS(C)(=O)=O,CC(C)CC(=O)N(C)[CH-]S(C)(=O)=O,356.9
nitro,CC(C)CC(=O)N(C)C[N+](=O)[O-],CC(C)CC(=O)N(C)[CH-][N+](=O)[O-],344.4

**Proton affinity**

substituent,molecule,product,proton affinity (kcal/mol)
benzyl,Sc1cccnc1Cc1ccccc1,Sc1ccc[nH+]c1Cc1ccccc1,230.6
nitro,O=[N+]([O-])c1ncccc1S,O=[N+]([O-])c1[nH+]cccc1S,209.8
chloro,Sc1cccnc1Cl,Sc1ccc[nH+]c1Cl,215.0
methyl,Cc1ncccc1S,Cc1[nH+]cccc1S,226.0
formyl,O=Cc1ncccc1S,O=Cc1[nH+]cccc1S,215.8
H,Sc1cccnc1,Sc1ccc[nH+]c1,221.1
vinyl,C=Cc1ncccc1S,C=Cc1[nH+]cccc1S,225.3
hydroxy,Oc1ncccc1S,Oc1[nH+]cccc1S,218.5
methoxycarbonyl,COC(=O)c1ncccc1S,COC(=O)c1[nH+]cccc1S,224.3
hydroxymethyl,OCc1ncccc1S,OCc1[nH+]cccc1S,227.0
methylsulfonyl,CS(=O)(=O)c1ncccc1S,CS(=O)(=O)c1[nH+]cccc1S,216.8
ethyl,CCc1ncccc1S,CCc1[nH+]cccc1S,227.6